Calculated geometry (isolated molecules, Å, at the energy minimum)

25
C10H9ClF3NO
Cl -1.182 -3.299 -4.588
H -2.841 -1.553 -3.090
F 1.988 2.679 3.604
H -0.539 1.717 -0.515
C 0.502 0.906 3.144
C 0.824 2.134 3.956
C -1.491 -0.388 -1.883
H 1.275 0.157 3.306
C 0.164 0.330 0.912
C -0.165 -0.136 -1.534
C 0.841 -0.883 -2.145
C -0.792 -2.088 -3.416
H -0.455 0.502 3.468
F 0.903 1.800 5.248
N -0.062 -0.848 1.312
H 1.875 -0.702 -1.884
H 1.155 1.318 -0.666
H 1.316 -2.434 -3.564
C 0.169 0.888 -0.490
H -2.284 0.183 -1.418
C -1.813 -1.360 -2.821
F -0.115 3.074 3.836
C 0.537 -1.858 -3.087
O 0.459 1.314 1.792
H -0.267 -1.452 0.523
SMILES: N=C(Cc1ccc(Cl)cc1)OCC(F)(F)F